Computed enthalpies of isomers of C12H8N2O3 (isolated molecules, 298.15 K, ±3 kJ/mol)

isomer	enthalpy above the lowest of these (kJ/mol)
N#CCc1ccc(-c2ccc([N+](=O)[O-])cc2)o1	361.6
O=Cc1cccnc1-c1ccc([N+](=O)[O-])cc1	326.1
N#CCC(=O)OC(=O)Cc1ccc(C#N)cc1	57.1
N#Cc1ccc([C@H]2C(=O)NC(=O)[C@@H]2C=O)cc1	0.0